# Conformers (computed, isolated molecules, atoms numbered as in the SMILES, hydrogens last, ±0.004 eV)

## CN(C)[C@]12N[C@H](C(C)(C)C)C[C@]1(/C=N\O)CSO2

conformer: shape | ΔE (eV)
1: C1-N2-C4-N5 151°; N5-C6-C7-C8 62°; C11-C12-C13-N14 -69°; C13-N14-O15-H39 -179° | 0.000
2: C1-N2-C4-N5 -79°; N5-C6-C7-C8 178°; C11-C12-C13-N14 -70°; C13-N14-O15-H39 -179° | 0.020
3: C1-N2-C4-N5 -61°; N5-C6-C7-C8 180°; C11-C12-C13-N14 -71°; C13-N14-O15-H39 -179° | 0.072

## CN(C)[C@]12N[C@H](C(C)(C)C)C[C@@]1(/C=N\O)CSO2

1: C1-N2-C4-N5 -174°; N5-C6-C7-C8 -59°; C11-C12-C13-N14 65°; C13-N14-O15-H39 -179° | 0.000
2: C1-N2-C4-N5 49°; N5-C6-C7-C8 -179°; C11-C12-C13-N14 52°; C13-N14-O15-H39 180° | 0.057
3: C1-N2-C4-N5 54°; N5-C6-C7-C8 61°; C11-C12-C13-N14 60°; C13-N14-O15-H39 179° | 0.070

## O=Cc1cccc(C=O)c1

1: O1-C2-C3-C4 180°; C6-C7-C8-O9 0° | 0.000
2: O1-C2-C3-C4 180°; C6-C7-C8-O9 -179° | 0.039

## COC/C(O)=C/c1ccc(C#N)cc1

1: C1-O2-C3-C4 -73°; O2-C3-C4-O5 -40°; C3-C4-O5-H20 12°; C4-C6-C7-C8 -1°; hydrogen bond O5-H···O2 2.10 Å | 0.000
2: C1-O2-C3-C4 171°; O2-C3-C4-O5 -38°; C3-C4-O5-H20 18°; C4-C6-C7-C8 177°; hydrogen bond O5-H···O2 2.02 Å | 0.030
3: C1-O2-C3-C4 -179°; O2-C3-C4-O5 -179°; C3-C4-O5-H20 -171°; C4-C6-C7-C8 -142° | 0.142
4: C1-O2-C3-C4 82°; O2-C3-C4-O5 -170°; C3-C4-O5-H20 -168°; C4-C6-C7-C8 -143° | 0.149

## C=Cc1ccc(CCCc2n[nH]cc2/C=N\O)cn1

1: C1-C2-C3-C4 19°; C5-C6-C7-C8 -126°; C6-C7-C8-C9 61°; C7-C8-C9-C10 -74°; C8-C9-C10-N11 -62° | 0.000
2: C1-C2-C3-C4 -3°; C5-C6-C7-C8 -80°; C6-C7-C8-C9 -68°; C7-C8-C9-C10 -66°; C8-C9-C10-N11 100° | 0.016
3: C1-C2-C3-C4 180°; C5-C6-C7-C8 80°; C6-C7-C8-C9 -178°; C7-C8-C9-C10 180°; C8-C9-C10-N11 -99° | 0.036
4: C1-C2-C3-C4 -2°; C5-C6-C7-C8 -89°; C6-C7-C8-C9 180°; C7-C8-C9-C10 179°; C8-C9-C10-N11 -101° | 0.064

## CC(C)(C)/C=C/[C@H]1C[C@@H]1[SiH3]

1: C1-C2-C5-C6 -122°; C5-C6-C7-C8 -97° | 0.000
2: C1-C2-C5-C6 -121°; C5-C6-C7-C8 22° | 0.002
3: C1-C2-C5-C6 0°; C5-C6-C7-C8 -36° | 0.033